# Calculated bond dissociation enthalpies of COC(=O)c1nc(CN)c[nH]1 (gas phase, 298.15 K, ±2 kJ/mol)

| bond | radicals formed | bond dissociation enthalpy (kJ/mol) |
| --- | --- | --- |
| C-N | [CH2]c1c[nH]c(C(=O)OC)n1 + [NH2] (amino radical) | 316 |
| C-H | COC(=O)c1nc([CH]N)c[nH]1 + [H] (hydrogen atom) | 349 |
| C-O | [CH3] (methyl radical) + NCc1c[nH]c(C([O])=O)n1 | 375 |
| N-H | COC(=O)C1=NC(CN)=C[N]1 + [H] (hydrogen atom) | 416 |
| C-H | [CH2]OC(=O)c1nc(CN)c[nH]1 + [H] (hydrogen atom) | 416 |
| N-H | COC(=O)c1nc(C[NH])c[nH]1 + [H] (hydrogen atom) | 420 |
| C-O | C[O] (methoxy radical) + NCc1c[nH]c([C]=O)n1 | 424 |
| C-C | COC(=O)c1n[c]c[nH]1 + [CH2]N | 427 |
| C-C | CO[C]=O + NCc1c[nH][c]n1 | 468 |
| C-H | COC(=O)c1nc(CN)[c][nH]1 + [H] (hydrogen atom) | 504 |